Reaction energies, computed (gas phase, 298.15 K, machine-learned potential, ±0.7 kcal/mol)

reaction,type,ΔH (kcal/mol),ΔG (kcal/mol),log10 K
CC(C)(C)COC(=N)CBr + methane (C) → isobutane (CC(C)C) + CCOC(=N)CBr,exchange of groups with methane,5.2,3.2,-2.4
CCc1cc(C(F)(F)F)ccn1 + nitric acid (O[N+](=O)[O-]) → CCc1cc(C(F)(F)F)c([N+](=O)[O-])cn1 + water (O),nitration of the aromatic ring with nitric acid,-20.9,-19.2,14.1
COC(=O)CC(C)OC(C)=O + chlorine (ClCl) → COC(=O)CC(C)OC(=O)CCl + hydrogen chloride (Cl),chlorination of a saturated carbon,-23.6,-22.1,16.2
CS(=O)C1NC1c1ccncc1 + nitric acid (O[N+](=O)[O-]) → CS(=O)C1NC1c1ccnc([N+](=O)[O-])c1 + water (O),nitration of the aromatic ring with nitric acid,-28.7,-27.1,19.9
C#CCC(=O)NCNC(C)=O + hydrogen ([H][H]) → C=CCC(=O)NCNC(C)=O,hydrogenation of the C#C bond to C=C,-39.7,-30.9,22.7
CS(=O)C1CCO1 + chlorine (ClCl) → CS(=O)C1OCC1Cl + hydrogen chloride (Cl),chlorination of a saturated carbon,-28.1,-27.8,20.4
OCC1CC(Br)CO1 + chlorine (ClCl) → OC(Cl)C1CC(Br)CO1 + hydrogen chloride (Cl),chlorination of a saturated carbon,-33.3,-32.2,23.6
CN(C)c1ncccc1[N+](=O)[O-] + chlorine (ClCl) → CN(C)c1nc(Cl)ccc1[N+](=O)[O-] + hydrogen chloride (Cl),chlorination of the aromatic ring,-30.8,-30.4,22.3